Conformers, calculated (isolated molecules, atoms numbered as in the SMILES, hydrogens last, machine-learned potential, ±0.004 eV):

**CC[C@]12C[C@H](S(N)(=O)=O)C[C@H]1[C@@H]2N(C)[C@@H](C)NCc1ccccn1**

conformer,shape,energy above the lowest (eV)
1,C1-C2-C3-C4 68°; C4-C5-S6-N7 180°; C5-S6-N7-H33 -116°; C11-C12-N13-C14 -155°; C12-N13-C15-C16 77°,0.000
2,C1-C2-C3-C4 -50°; C4-C5-S6-N7 -180°; C5-S6-N7-H33 116°; C11-C12-N13-C14 80°; C12-N13-C15-C16 150°,0.016
3,C1-C2-C3-C4 -49°; C4-C5-S6-N7 179°; C5-S6-N7-H33 -117°; C11-C12-N13-C14 80°; C12-N13-C15-C16 175°; hydrogen bond N17-H···N24 2.20 Å,0.098
4,C1-C2-C3-C4 69°; C4-C5-S6-N7 -60°; C5-S6-N7-H33 -117°; C11-C12-N13-C14 -151°; C12-N13-C15-C16 -70°,0.128
5,C1-C2-C3-C4 160°; C4-C5-S6-N7 179°; C5-S6-N7-H33 -118°; C11-C12-N13-C14 -146°; C12-N13-C15-C16 -64°,0.221

**S/C=C/C=C/C=C\c1ccncc1**

conformer,shape,energy above the lowest (eV)
1,H14-S1-C2-C3 0°; C2-C3-C4-C5 -180°; C4-C5-C6-C7 -177°; C6-C7-C8-C9 40°,0.000
2,H14-S1-C2-C3 -177°; C2-C3-C4-C5 180°; C4-C5-C6-C7 177°; C6-C7-C8-C9 -39°,0.014
3,H14-S1-C2-C3 -155°; C2-C3-C4-C5 26°; C4-C5-C6-C7 -176°; C6-C7-C8-C9 -142°,0.133
4,H14-S1-C2-C3 0°; C2-C3-C4-C5 -178°; C4-C5-C6-C7 -36°; C6-C7-C8-C9 -44°,0.169

**S/C=C/C=C\C=C/c1ccncc1**

conformer,shape,energy above the lowest (eV)
1,H14-S1-C2-C3 1°; C2-C3-C4-C5 180°; C4-C5-C6-C7 173°; C6-C7-C8-C9 -38°,0.000
2,H14-S1-C2-C3 -167°; C2-C3-C4-C5 -179°; C4-C5-C6-C7 -174°; C6-C7-C8-C9 -143°,0.011
3,H14-S1-C2-C3 5°; C2-C3-C4-C5 174°; C4-C5-C6-C7 -46°; C6-C7-C8-C9 -31°,0.101
4,H14-S1-C2-C3 -176°; C2-C3-C4-C5 169°; C4-C5-C6-C7 -49°; C6-C7-C8-C9 -42°,0.129
5,H14-S1-C2-C3 161°; C2-C3-C4-C5 170°; C4-C5-C6-C7 -49°; C6-C7-C8-C9 -39°,0.129

**CP(C)[C@@H]1C=C[C@H](CC(=O)O)C=C1**

conformer,shape,energy above the lowest (eV)
1,C1-P2-C4-C5 74°; C6-C7-C8-C9 169°; C7-C8-C9-O10 -12°; C8-C9-O11-H26 179°,0.000
2,C1-P2-C4-C5 52°; C6-C7-C8-C9 170°; C7-C8-C9-O10 -14°; C8-C9-O11-H26 178°,0.003
3,C1-P2-C4-C5 -69°; C6-C7-C8-C9 171°; C7-C8-C9-O10 -10°; C8-C9-O11-H26 179°,0.020
4,C1-P2-C4-C5 175°; C6-C7-C8-C9 178°; C7-C8-C9-O10 122°; C8-C9-O11-H26 -180°,0.037
5,C1-P2-C4-C5 -180°; C6-C7-C8-C9 -62°; C7-C8-C9-O10 86°; C8-C9-O11-H26 177°,0.061